Calculated conformers (gas phase, atoms numbered as in the SMILES, hydrogens last, ±0.1 kcal/mol):

CO/C(CCCO)=N/Cc1ccncc1:

conformer: shape | ΔE (kcal/mol)
1: C1-O2-C3-C4 -178°; O2-C3-C4-C5 73°; C3-C4-C5-C6 173°; C4-C5-C6-O7 -60°; C5-C6-O7-H25 -59° | 0.00
2: C1-O2-C3-C4 -176°; O2-C3-C4-C5 78°; C3-C4-C5-C6 70°; C4-C5-C6-O7 61°; C5-C6-O7-H25 68° | 0.01
3: C1-O2-C3-C4 179°; O2-C3-C4-C5 -84°; C3-C4-C5-C6 75°; C4-C5-C6-O7 -73°; C5-C6-O7-H25 65° | 1.06
4: C1-O2-C3-C4 -177°; O2-C3-C4-C5 99°; C3-C4-C5-C6 -76°; C4-C5-C6-O7 66°; C5-C6-O7-H25 -66° | 1.08
5: C1-O2-C3-C4 179°; O2-C3-C4-C5 -92°; C3-C4-C5-C6 75°; C4-C5-C6-O7 -69°; C5-C6-O7-H25 66° | 1.12

CO/C(CCCl)=N/CB(O)O:

1: C1-O2-C3-C4 -178°; O2-C3-C4-C5 62°; C3-C4-C5-Cl6 63°; C3-N7-C8-B9 176°; N7-C8-B9-O10 -180°; hydrogen bond O11-H···N7 2.12 Å | 0.00
2: C1-O2-C3-C4 180°; O2-C3-C4-C5 7°; C3-C4-C5-Cl6 -180°; C3-N7-C8-B9 -172°; N7-C8-B9-O10 179°; hydrogen bond O11-H···N7 2.12 Å | 0.72
3: C1-O2-C3-C4 -178°; O2-C3-C4-C5 84°; C3-C4-C5-Cl6 179°; C3-N7-C8-B9 173°; N7-C8-B9-O10 2°; hydrogen bond O10-H···N7 2.12 Å | 3.16

CO/C(CCCl)=N\CB(O)O:

1: C1-O2-C3-C4 -1°; O2-C3-C4-C5 -179°; C3-C4-C5-Cl6 180°; C3-N7-C8-B9 -178°; N7-C8-B9-O10 -180°; hydrogen bond O11-H···N7 2.13 Å | 0.00
2: C1-O2-C3-C4 2°; O2-C3-C4-C5 -163°; C3-C4-C5-Cl6 71°; C3-N7-C8-B9 91°; N7-C8-B9-O10 -175° | 0.37
3: C1-O2-C3-C4 1°; O2-C3-C4-C5 111°; C3-C4-C5-Cl6 -66°; C3-N7-C8-B9 174°; N7-C8-B9-O10 -179°; hydrogen bond O11-H···N7 2.13 Å | 1.39

CO/C(CCCl)=N/CCC(C)=O:

1: C1-O2-C3-C4 177°; O2-C3-C4-C5 -84°; C3-C4-C5-Cl6 180°; C3-N7-C8-C9 -139°; N7-C8-C9-C10 69° | 0.00
2: C1-O2-C3-C4 -177°; O2-C3-C4-C5 63°; C3-C4-C5-Cl6 63°; C3-N7-C8-C9 174°; N7-C8-C9-C10 179° | 1.69
3: C1-O2-C3-C4 177°; O2-C3-C4-C5 -64°; C3-C4-C5-Cl6 -63°; C3-N7-C8-C9 -173°; N7-C8-C9-C10 -56° | 2.34
4: C1-O2-C3-C4 -178°; O2-C3-C4-C5 83°; C3-C4-C5-Cl6 -179°; C3-N7-C8-C9 165°; N7-C8-C9-C10 178° | 2.38
5: C1-O2-C3-C4 -180°; O2-C3-C4-C5 0°; C3-C4-C5-Cl6 -180°; C3-N7-C8-C9 179°; N7-C8-C9-C10 -180° | 2.45

CO/C(CCCl)=N\CCC(C)=O:

1: C1-O2-C3-C4 3°; O2-C3-C4-C5 -177°; C3-C4-C5-Cl6 -179°; C3-N7-C8-C9 81°; N7-C8-C9-C10 49° | 0.00
2: C1-O2-C3-C4 1°; O2-C3-C4-C5 -179°; C3-C4-C5-Cl6 179°; C3-N7-C8-C9 177°; N7-C8-C9-C10 57° | 0.51
3: C1-O2-C3-C4 -16°; O2-C3-C4-C5 -82°; C3-C4-C5-Cl6 178°; C3-N7-C8-C9 77°; N7-C8-C9-C10 44° | 1.12
4: C1-O2-C3-C4 3°; O2-C3-C4-C5 -180°; C3-C4-C5-Cl6 -180°; C3-N7-C8-C9 179°; N7-C8-C9-C10 179° | 1.31
5: C1-O2-C3-C4 0°; O2-C3-C4-C5 113°; C3-C4-C5-Cl6 -65°; C3-N7-C8-C9 177°; N7-C8-C9-C10 -63° | 1.33

CO/C(CCCl)=N/CF:

1: C1-O2-C3-C4 178°; O2-C3-C4-C5 -57°; C3-C4-C5-Cl6 -63°; C3-N7-C8-F9 63° | 0.00
2: C1-O2-C3-C4 179°; O2-C3-C4-C5 -79°; C3-C4-C5-Cl6 179°; C3-N7-C8-F9 -55° | 0.13
3: C1-O2-C3-C4 -178°; O2-C3-C4-C5 66°; C3-C4-C5-Cl6 64°; C3-N7-C8-F9 -175° | 0.71
4: C1-O2-C3-C4 -180°; O2-C3-C4-C5 -23°; C3-C4-C5-Cl6 -176°; C3-N7-C8-F9 56° | 1.04
5: C1-O2-C3-C4 -178°; O2-C3-C4-C5 80°; C3-C4-C5-Cl6 180°; C3-N7-C8-F9 174° | 1.58